**Calculated conformers (isolated molecules, atoms numbered as in the SMILES, hydrogens last, machine-learned potential, ±0.004 eV)**

CC(C)[C@@]1(S(N)(=O)=O)CCC[C@H](N)C1

conformer: shape | relative energy (eV)
1: C1-C2-C4-S5 -49°; C2-C4-S5-N6 -173°; C4-S5-N6-H22 109°; C11-C12-N13-H31 60°; C2 on C4 axial; S5 on C4 equatorial; N13 on C12 equatorial | 0.000
2: C1-C2-C4-S5 -77°; C2-C4-S5-N6 173°; C4-S5-N6-H22 -113°; C11-C12-N13-H31 179°; C2 on C4 axial; S5 on C4 equatorial; N13 on C12 equatorial | 0.011
3: C1-C2-C4-S5 -50°; C2-C4-S5-N6 75°; C4-S5-N6-H22 125°; C11-C12-N13-H31 -61°; C2 on C4 axial; S5 on C4 equatorial; N13 on C12 equatorial | 0.036
4: C1-C2-C4-S5 149°; C2-C4-S5-N6 -64°; C4-S5-N6-H22 -114°; C11-C12-N13-H31 59°; C2 on C4 axial; S5 on C4 equatorial; N13 on C12 equatorial | 0.107
5: C1-C2-C4-S5 148°; C2-C4-S5-N6 180°; C4-S5-N6-H22 119°; C11-C12-N13-H31 178°; C2 on C4 axial; S5 on C4 equatorial; N13 on C12 equatorial | 0.111

CC(C)[C@@]1(S(N)(=O)=O)CCN[C@@H]1C(=O)Nc1ccccc1

1: C1-C2-C4-S5 -62°; C2-C4-S5-N6 -35°; C4-S5-N6-H29 -76°; N11-C12-C13-O14 -176°; C12-C13-N15-C16 -178°; hydrogen bond N6-H···O14 2.00 Å; hydrogen bond N15-H···N11 2.06 Å | 0.000
2: C1-C2-C4-S5 -165°; C2-C4-S5-N6 173°; C4-S5-N6-H29 88°; N11-C12-C13-O14 -37°; C12-C13-N15-C16 172°; hydrogen bond N6-H···O14 2.06 Å | 0.103
3: C1-C2-C4-S5 -179°; C2-C4-S5-N6 -171°; C4-S5-N6-H29 -124°; N11-C12-C13-O14 -5°; C12-C13-N15-C16 172°; hydrogen bond N15-H···O8 2.07 Å | 0.150
4: C1-C2-C4-S5 56°; C2-C4-S5-N6 166°; C4-S5-N6-H29 -146°; N11-C12-C13-O14 -43°; C12-C13-N15-C16 173°; hydrogen bond N6-H···O14 2.03 Å | 0.194
5: C1-C2-C4-S5 -177°; C2-C4-S5-N6 -165°; C4-S5-N6-H29 101°; N11-C12-C13-O14 170°; C12-C13-N15-C16 -178°; hydrogen bond N6-H···O14 2.23 Å; hydrogen bond N15-H···N11 2.03 Å | 0.225